# Calculated bond dissociation enthalpy by substituent (gas phase, 298.15 K, machine-learned potential, ±0.5 kcal/mol)

| substituent | molecule | product | bond dissociation enthalpy (kcal/mol) |
| --- | --- | --- | --- |
| propynyl | CC#CCC(Cl)CO | [CH2]C#CC + OC[CH]Cl | 78.5 |
| 4-fluorophenyl | OCC(Cl)Cc1ccc(F)cc1 | OC[CH]Cl + [CH2]c1ccc(F)cc1 | 78.7 |
| amino | NCC(Cl)CO | [CH2]N + OC[CH]Cl | 83.8 |
| hydroxy | OCC(Cl)CO | [CH2]O + OC[CH]Cl | 87.3 |
| H | CC(Cl)CO | [CH3] + OC[CH]Cl | 90.7 |
| benzyl | OCC(Cl)CCc1ccccc1 | OC[CH]Cl + [CH2]Cc1ccccc1 | 91.5 |

| substituent | molecule | product | bond dissociation enthalpy (kcal/mol) |
| --- | --- | --- | --- |
| allyl | C#CCC(N)(O)CC=C | C#CCC(N)([O])CC=C + [H] | 106.6 |
| ethyl | C#CCC(N)(O)CC | C#CCC(N)([O])CC + [H] | 106.7 |
| methyl | C#CCC(C)(N)O | C#CCC(C)(N)[O] + [H] | 107.0 |
| chloromethyl | C#CCC(N)(O)CCl | C#CCC(N)([O])CCl + [H] | 107.3 |
| H | C#CCC(N)O | C#CCC(N)[O] + [H] | 107.6 |
| 2-oxopropyl | C#CCC(N)(O)CC(C)=O | C#CCC(N)([O])CC(C)=O + [H] | 109.0 |

| substituent | molecule | product | bond dissociation enthalpy (kcal/mol) |
| --- | --- | --- | --- |
| dimethylamino | CC(=O)OCNc1cccc(N(C)C)c1 | CC(=O)OCNc1c[c]cc(N(C)C)c1 + [H] | 112.1 |
| tert-butyl | CC(=O)OCNc1cccc(C(C)(C)C)c1 | CC(=O)OCNc1c[c]cc(C(C)(C)C)c1 + [H] | 112.2 |
| aminomethyl | CC(=O)OCNc1cccc(CN)c1 | CC(=O)OCNc1c[c]cc(CN)c1 + [H] | 112.3 |
| methyl | CC(=O)OCNc1cccc(C)c1 | CC(=O)OCNc1c[c]cc(C)c1 + [H] | 112.3 |
| amino | CC(=O)OCNc1cccc(N)c1 | CC(=O)OCNc1c[c]cc(N)c1 + [H] | 112.4 |
| H | CC(=O)OCNc1ccccc1 | CC(=O)OCNc1c[c]ccc1 + [H] | 112.4 |
| methoxy | COc1cccc(NCOC(C)=O)c1 | COc1c[c]cc(NCOC(C)=O)c1 + [H] | 112.4 |
| ethyl | CCc1cccc(NCOC(C)=O)c1 | CCc1c[c]cc(NCOC(C)=O)c1 + [H] | 112.4 |
| hydroxy | CC(=O)OCNc1cccc(O)c1 | CC(=O)OCNc1c[c]cc(O)c1 + [H] | 112.5 |
| phenyl | CC(=O)OCNc1cccc(-c2ccccc2)c1 | CC(=O)OCNc1c[c]cc(-c2ccccc2)c1 + [H] | 112.6 |
| hydroxymethyl | CC(=O)OCNc1cccc(CO)c1 | CC(=O)OCNc1c[c]cc(CO)c1 + [H] | 112.6 |
| carbamoyl | CC(=O)OCNc1cccc(C(N)=O)c1 | CC(=O)OCNc1c[c]cc(C(N)=O)c1 + [H] | 112.7 |
| acetamido | CC(=O)Nc1cccc(NCOC(C)=O)c1 | CC(=O)Nc1c[c]cc(NCOC(C)=O)c1 + [H] | 112.8 |
| chloro | CC(=O)OCNc1cccc(Cl)c1 | CC(=O)OCNc1c[c]cc(Cl)c1 + [H] | 112.8 |
| ethynyl | C#Cc1cccc(NCOC(C)=O)c1 | C#Cc1c[c]cc(NCOC(C)=O)c1 + [H] | 112.8 |
| acetoxy | CC(=O)OCNc1cccc(OC(C)=O)c1 | CC(=O)OCNc1c[c]cc(OC(C)=O)c1 + [H] | 112.9 |
| formyl | CC(=O)OCNc1cccc(C=O)c1 | CC(=O)OCNc1c[c]cc(C=O)c1 + [H] | 112.9 |
| trifluoromethyl | CC(=O)OCNc1cccc(C(F)(F)F)c1 | CC(=O)OCNc1c[c]cc(C(F)(F)F)c1 + [H] | 113.2 |
| cyano | CC(=O)OCNc1cccc(C#N)c1 | CC(=O)OCNc1c[c]cc(C#N)c1 + [H] | 113.3 |
| nitro | CC(=O)OCNc1cccc([N+](=O)[O-])c1 | CC(=O)OCNc1c[c]cc([N+](=O)[O-])c1 + [H] | 113.3 |